## Reaction enthalpies from bond strengths (computed, gas phase, 298.15 K, bond dissociation enthalpies in kJ/mol, ±2 kJ/mol)

N#Cc1conc1N + Cl → Nc1nocc1Cl + C#N
Broken: C-C in N#Cc1conc1N 590.4, Cl-H in Cl 431.1
Formed: C-Cl in Nc1nocc1Cl 424.2, C-H in C#N 528.3
ΔH = 1021.5 - 952.5 = 69.0 kJ/mol

N#Cc1nc(F)no1 + C → CF + N#Cc1ncno1
Broken: F-C in N#Cc1nc(F)no1 544.3, C-H in C 438.0
Formed: F-C in CF 461.5, C-H in N#Cc1ncno1 503.2
ΔH = 982.3 - 964.7 = 17.6 kJ/mol